Reaction thermochemistry, computed (gas phase, 298.15 K, ±0.6 kcal/mol)

reaction,type,ΔH (kcal/mol),ΔG (kcal/mol)
C#CCCOB(O)O + ClCl = C#CC(Cl)COB(O)O + Cl,chlorination of a saturated carbon,-25.9,-25.1
C#CCCOB(O)O + C = C#CC + CCOB(O)O,exchange of groups with methane,1.7,0.6
C#CCCOB(O)O + ClCl = C#CCC(Cl)OB(O)O + Cl,chlorination of a saturated carbon,-31.6,-30.8
C#CCCOB(O)O + C = C#CCC + COB(O)O,exchange of groups with methane,5.5,3.1
C#CCOB(O)O + C = C#C + CCOB(O)O,exchange of groups with methane,2.8,2.8
C#CCOB(O)O + [H][H] = C=CCOB(O)O,hydrogenation of the C#C bond to C=C,-42.6,-33.8
C#CCOB(O)O + ClCl = C#CC(Cl)OB(O)O + Cl,chlorination of a saturated carbon,-26.4,-25.6
C#CCOB(O)O + C = C#CC + COB(O)O,exchange of groups with methane,0.9,-0.8